Distorted molecules, calculated positions (Å) and forces (eV/Å, ±0.009). Atoms in the order of the SMILES, hydrogens last

C[S@](=O)c1cccnc1C(N)=O

Energy above the relaxed shape: 0.40 eV

C1: at (-1.10, -2.30, -0.97); force (-0.50, 0.91, 0.54)
S2: at (0.37, -1.47, -1.57); force (-0.03, -0.21, -0.22)
O3: at (1.42, -2.49, -1.44); force (0.45, -0.14, 0.01)
C4: at (0.60, -0.37, -0.17); force (-1.21, 1.42, -0.34)
C5: at (1.61, -0.65, 0.71); force (0.80, -3.44, -1.23)
C6: at (1.87, 0.12, 1.77); force (0.24, 1.97, 1.97)
C7: at (1.12, 1.31, 1.87); force (1.37, 0.52, 2.21)
N8: at (0.20, 1.70, 1.04); force (-1.00, -0.67, -1.33)
C9: at (-0.09, 0.83, 0.03); force (0.32, 0.62, -0.12)
C10: at (-1.16, 1.30, -0.95); force (1.32, 0.41, 2.55)
N11: at (-1.63, 2.51, -0.73); force (1.23, 2.01, 2.41)
O12: at (-1.56, 0.58, -1.79); force (-1.08, -2.49, -2.90)
H13: at (-1.35, -3.08, -1.66); force (-0.11, -0.47, -0.68)
H14: at (-1.91, -1.58, -0.87); force (-0.01, -0.07, -0.18)
H15: at (-0.88, -2.73, -0.01); force (0.31, -0.22, 0.44)
H16: at (2.14, -1.62, 0.54); force (-0.21, 0.87, 0.13)
H17: at (2.62, -0.09, 2.53); force (-0.35, -0.03, -0.53)
H18: at (1.30, 2.00, 2.74); force (-0.09, -0.68, -0.88)
H19: at (-2.34, 2.88, -1.27); force (-1.00, 0.37, -0.89)
H20: at (-1.25, 3.04, 0.07); force (-0.44, -0.66, -0.97)

C=C(C)/C=C/Br

Energy above the relaxed shape: 2.59 eV

C1: at (-1.03, -1.34, 0.92); force (-3.07, 4.02, 0.40)
C2: at (-0.21, -0.50, 0.25); force (-6.91, 2.90, 1.56)
C3: at (0.88, -1.04, -0.33); force (6.50, 9.15, -4.57)
C4: at (-0.72, 1.05, 0.02); force (4.72, -4.57, -0.77)
C5: at (0.15, 1.82, -0.64); force (0.63, -1.25, 0.76)
Br6: at (-0.17, 3.60, -0.53); force (-0.07, 2.25, -0.41)
H7: at (-0.90, -2.39, 1.03); force (0.17, -0.72, 0.24)
H8: at (-2.04, -0.77, 1.27); force (2.24, -2.06, -0.39)
H9: at (1.08, -0.90, -1.45); force (-1.01, 0.24, 0.90)
H10: at (1.02, -1.95, -0.24); force (1.37, -8.68, 1.75)
H11: at (1.82, -0.38, 0.02); force (-1.35, -1.74, -0.33)
H12: at (-1.50, 1.45, 0.58); force (-1.68, 0.41, 0.77)
H13: at (1.19, 1.55, -0.98); force (-1.54, 0.03, 0.10)